## Bond strengths, calculated (isolated molecules, 298.15 K, ±0.4 kcal/mol)

### CN(C)N1C=CNC=C1

bond: radicals formed | bond dissociation enthalpy (kcal/mol)
C-H: CN(C)N1C=[C]NC=C1 + hydrogen atom ([H]) | 100.5
C-H: CN(C)N1[C]=CNC=C1 + hydrogen atom ([H]) | 96.7
C-H: [CH2]N(C)N1C=CNC=C1 + hydrogen atom ([H]) | 93.9
N-H: CN(C)N1C=C[N]C=C1 + hydrogen atom ([H]) | 64.1
C-N: methyl radical ([CH3]) + C[N]N1C=CNC=C1 | 60.0
N-N: C[N]C + C1=CNC=C[N]1 | 25.5

### COCSC[N+](=O)[O-]

C-H: [CH2]OCSC[N+](=O)[O-] + hydrogen atom ([H]) | 97.5
C-H: CO[CH]SC[N+](=O)[O-] + hydrogen atom ([H]) | 93.1
C-H: COCS[CH][N+](=O)[O-] + hydrogen atom ([H]) | 92.5
C-O: methyl radical ([CH3]) + [O]CSC[N+](=O)[O-] | 84.7
C-O: methoxy radical (C[O]) + [CH2]SC[N+](=O)[O-] | 81.5
C-S: [CH2]OC + O=[N+]([O-])C[S] | 74.1
C-S: COC[S] + [CH2][N+](=O)[O-] | 72.9
C-N: [CH2]SCOC + O=[N+][O-] | 52.9

### OCCc1ncns1

C-H: OCCc1n[c]ns1 + hydrogen atom ([H]) | 113.7
C-C: [CH2]CO + [c]1ncns1 | 108.3
O-H: [O]CCc1ncns1 + hydrogen atom ([H]) | 107.7
C-O: hydroxyl radical ([OH]) + [CH2]Cc1ncns1 | 97.2
C-H: O[CH]Cc1ncns1 + hydrogen atom ([H]) | 94.5
C-H: OC[CH]c1ncns1 + hydrogen atom ([H]) | 89.6
C-C: [CH2]O + [CH2]c1ncns1 | 78.0

### CNc1cc[nH]n1

C-H: CNc1[c]c[nH]n1 + hydrogen atom ([H]) | 120.8
C-H: CNc1c[c][nH]n1 + hydrogen atom ([H]) | 118.9
C-N: C[NH] + [c]1cc[nH]n1 | 105.5
C-H: [CH2]Nc1cc[nH]n1 + hydrogen atom ([H]) | 92.1
N-H: CNC1=N[N]C=C1 + hydrogen atom ([H]) | 91.2
N-H: C[N]c1cc[nH]n1 + hydrogen atom ([H]) | 88.0
C-N: methyl radical ([CH3]) + [NH]c1cc[nH]n1 | 71.8

### C=C(O)CCF

C-H: [CH]=C(O)CCF + hydrogen atom ([H]) | 113.6
C-F: [CH2]CC(=C)O + fluorine atom ([F]) | 113.0
C-O: C=[C]CCF + hydroxyl radical ([OH]) | 109.7
C-C: C=[C]O + [CH2]CF | 102.3
C-H: C=C(O)C[CH]F + hydrogen atom ([H]) | 100.0
C-H: C=C(O)[CH]CF + hydrogen atom ([H]) | 87.9
O-H: C=C([O])CCF + hydrogen atom ([H]) | 84.8
C-C: [CH2]C(=C)O + [CH2]F | 79.6

### CN(CF)[N+](=O)[O-]

C-F: [CH2]N(C)[N+](=O)[O-] + fluorine atom ([F]) | 107.6
C-H: CN([CH]F)[N+](=O)[O-] + hydrogen atom ([H]) | 99.9
C-H: [CH2]N(CF)[N+](=O)[O-] + hydrogen atom ([H]) | 96.5
C-N: methyl radical ([CH3]) + O=[N+]([O-])[N]CF | 89.7
C-N: C[N][N+](=O)[O-] + [CH2]F | 89.4
N-N: C[N]CF + O=[N+][O-] | 47.0